Calculated bond strengths (gas phase, 298.15 K, from a machine-learned potential, ±0.6 kcal/mol)

O=C(NCC1CC1)C(CO)CCc1ccccc1

bond: radicals formed; bond dissociation enthalpy (kcal/mol)
C-H: O=C(NCC1CC1)C(CO)CCc1cc[c]cc1 + hydrogen atom ([H]); 113.0
C-H: O=C(NCC1CC1)C(CO)CCc1c[c]ccc1 + hydrogen atom ([H]); 112.4
C-H: O=C(NCC1CC1)C(CO)CCc1[c]cccc1 + hydrogen atom ([H]); 112.0
N-H: O=C([N]CC1CC1)C(CO)CCc1ccccc1 + hydrogen atom ([H]); 109.9
C-H: O=C(NCC1[CH]C1)C(CO)CCc1ccccc1 + hydrogen atom ([H]); 108.8
O-H: [O]CC(CCc1ccccc1)C(=O)NCC1CC1 + hydrogen atom ([H]); 106.6
C-H: O=C(NC[C]1CC1)C(CO)CCc1ccccc1 + hydrogen atom ([H]); 106.5
C-C: [CH2]CC(CO)C(=O)NCC1CC1 + phenyl radical ([c]1ccccc1); 104.6
C-N: O=[C]C(CO)CCc1ccccc1 + [NH]CC1CC1; 100.3
C-H: O=C(NCC1CC1)C([CH]Cc1ccccc1)CO + hydrogen atom ([H]); 98.5
C-O: [CH2]C(CCc1ccccc1)C(=O)NCC1CC1 + hydroxyl radical ([OH]); 97.3
C-N: [NH]C(=O)C(CO)CCc1ccccc1 + [CH2]C1CC1; 96.5
C-H: O=C(NCC1CC1)C([CH]O)CCc1ccccc1 + hydrogen atom ([H]); 93.5
C-C: [CH2]NC(=O)C(CO)CCc1ccccc1 + [CH]1CC1; 92.4
C-H: O=C(NCC1CC1)[C](CO)CCc1ccccc1 + hydrogen atom ([H]); 91.8
C-C: O=[C]NCC1CC1 + OC[CH]CCc1ccccc1; 91.2
C-H: O=C(N[CH]C1CC1)C(CO)CCc1ccccc1 + hydrogen atom ([H]); 91.1
C-H: O=C(NCC1CC1)C(CO)C[CH]c1ccccc1 + hydrogen atom ([H]); 88.4
C-C: O=C([CH]CO)NCC1CC1 + [CH2]Cc1ccccc1; 86.9
C-C: O=C([CH]CCc1ccccc1)NCC1CC1 + [CH2]O; 84.2
C-C: [CH2]C(CO)C(=O)NCC1CC1 + benzyl radical ([CH2]c1ccccc1); 78.5

O=C(NCF)C(CCl)C1CC1

N-H: O=C([N]CF)C(CCl)C1CC1 + hydrogen atom ([H]); 109.6
C-H: O=C(NCF)C(CCl)C1[CH]C1 + hydrogen atom ([H]); 109.3
C-F: [CH2]NC(=O)C(CCl)C1CC1 + fluorine atom ([F]); 109.1
C-H: O=C(NCF)C(CCl)[C]1CC1 + hydrogen atom ([H]); 106.9
C-N: [NH]C(=O)C(CCl)C1CC1 + [CH2]F; 101.8
C-H: O=C(NCF)C([CH]Cl)C1CC1 + hydrogen atom ([H]); 99.2
C-H: O=C(N[CH]F)C(CCl)C1CC1 + hydrogen atom ([H]); 99.0
C-N: O=[C]C(CCl)C1CC1 + [NH]CF; 97.6
C-C: O=C([CH]CCl)NCF + [CH]1CC1; 94.4
C-H: O=C(NCF)[C](CCl)C1CC1 + hydrogen atom ([H]); 92.1
C-Cl: [CH2]C(C(=O)NCF)C1CC1 + chlorine atom ([Cl]); 85.2
C-C: O=[C]NCF + ClC[CH]C1CC1; 84.2
C-C: O=C([CH]C1CC1)NCF + [CH2]Cl; 80.7